Bonds broken and formed, computed (isolated molecules, 298.15 K, bond dissociation enthalpies in kcal/mol, ±0.5 kcal/mol)

[O-][O+]=Cc1ccc(F)cc1 + chlorine, ClCl → hydrogen chloride, Cl + [O-][O+]=Cc1ccc(F)cc1Cl: ΔH -26.8 kcal/mol
  broken: H-C in [O-][O+]=Cc1ccc(F)cc1 113.3, Cl-Cl in chlorine, ClCl 57.8
  formed: H-Cl in hydrogen chloride, Cl 103.0, C-Cl in [O-][O+]=Cc1ccc(F)cc1Cl 94.9

BrCC1CCC1 + chloromethane, CCl → bromomethane, CBr + chloromethylcyclobutane, ClCC1CCC1: ΔH -0.0 kcal/mol
  broken: Br-C in BrCC1CCC1 71.0, C-Cl in chloromethane, CCl 83.6
  formed: Br-C in bromomethane, CBr 70.2, C-Cl in chloromethylcyclobutane, ClCC1CCC1 84.4

BrCc1ccncc1 + chlorine, ClCl → hydrogen chloride, Cl + Clc1cnccc1CBr: ΔH -28.6 kcal/mol
  broken: H-C in BrCc1ccncc1 113.7, Cl-Cl in chlorine, ClCl 57.8
  formed: H-Cl in hydrogen chloride, Cl 103.0, C-Cl in Clc1cnccc1CBr 97.1

C#CCCBr + hydrogen chloride, Cl → C#CCCCl + hydrogen bromide, Br: ΔH 1.9 kcal/mol
  broken: C-Br in C#CCCBr 71.3, Cl-H in hydrogen chloride, Cl 103.0
  formed: C-Cl in C#CCCCl 85.2, Br-H in hydrogen bromide, Br 87.2